Computed conformers (gas phase, atoms numbered as in the SMILES, hydrogens last, ±0.4 kJ/mol)

N[C@@H]1N[C@H]2CNC[C@@H](S(N)(=O)=O)[C@@H]2CO1:

| conformer | shape | relative energy (kJ/mol) |
| --- | --- | --- |
| 1 | H16-N1-C2-N3 -56°; C7-C8-S9-N10 71°; C8-S9-N10-H27 114°; N1 on C2 axial; C5 on C4 equatorial; C8 on C13 equatorial; N3 on C4 equatorial; S9 on C8 equatorial; C14 on C13 equatorial | 0.0 |
| 2 | H16-N1-C2-N3 -55°; C7-C8-S9-N10 -162°; C8-S9-N10-H27 115°; N1 on C2 axial; C5 on C4 equatorial; C8 on C13 equatorial; N3 on C4 equatorial; S9 on C8 equatorial; C14 on C13 equatorial | 2.4 |
| 3 | H16-N1-C2-N3 62°; C7-C8-S9-N10 -53°; C8-S9-N10-H27 116°; N1 on C2 axial; C5 on C4 equatorial; C8 on C13 equatorial; N3 on C4 equatorial; S9 on C8 equatorial; C14 on C13 equatorial | 12.5 |
| 4 | H16-N1-C2-N3 61°; C7-C8-S9-N10 -160°; C8-S9-N10-H27 113°; N1 on C2 axial; C5 on C4 equatorial; C8 on C13 equatorial; N3 on C4 equatorial; S9 on C8 equatorial; C14 on C13 equatorial | 14.7 |
| 5 | H16-N1-C2-N3 176°; C7-C8-S9-N10 -57°; C8-S9-N10-H27 -120° | 15.6 |

FC(F)CC#Cc1ccco1:

| conformer | shape | relative energy (kJ/mol) |
| --- | --- | --- |
| 1 | F1-C2-C4-C5 67° | 0.0 |
| 2 | F1-C2-C4-C5 -60° | 4.9 |

COc1ccc([P@@H]CBr)cc1:

| conformer | shape | relative energy (kJ/mol) |
| --- | --- | --- |
| 1 | C1-O2-C3-C4 2°; C5-C6-P7-C8 -87°; C6-P7-C8-Br9 52° | 0.0 |
| 2 | C1-O2-C3-C4 -179°; C5-C6-P7-C8 -70°; C6-P7-C8-Br9 169° | 3.0 |

COC(=O)CC[C@@H](C)C(C)=O:

| conformer | shape | relative energy (kJ/mol) |
| --- | --- | --- |
| 1 | C1-O2-C3-O4 6°; O2-C3-C5-C6 86°; C3-C5-C6-C7 60°; C5-C6-C7-C8 164°; C6-C7-C9-C10 148° | 0.0 |
| 2 | C1-O2-C3-O4 -1°; O2-C3-C5-C6 113°; C3-C5-C6-C7 -58°; C5-C6-C7-C8 177°; C6-C7-C9-C10 148° | 4.3 |

CS(=O)(=O)c1ccc2cc(C3CC3)oc2c1:

| conformer | shape | relative energy (kJ/mol) |
| --- | --- | --- |
| 1 | C1-S2-C5-C6 -85°; C9-C10-C11-C12 -144° | 0.0 |
| 2 | C1-S2-C5-C6 86°; C9-C10-C11-C12 11° | 4.1 |
| 3 | C1-S2-C5-C6 87°; C9-C10-C11-C12 -82° | 4.2 |
| 4 | C1-S2-C5-C6 87°; C9-C10-C11-C12 39° | 6.3 |

C[C@@H](CBr)c1ccnc(OC(=O)[C@@H]2CCCN2)c1:

| conformer | shape | relative energy (kJ/mol) |
| --- | --- | --- |
| 1 | C1-C2-C3-Br4 -64°; C1-C2-C5-C6 133°; N8-C9-O10-C11 -75°; C9-O10-C11-O12 -11°; O10-C11-C13-C14 -69° | 0.0 |
| 2 | C1-C2-C3-Br4 -174°; C1-C2-C5-C6 -62°; N8-C9-O10-C11 -76°; C9-O10-C11-O12 -11°; O10-C11-C13-C14 -76°; hydrogen bond N17-H···O12 2.24 Å | 1.1 |
| 3 | C1-C2-C3-Br4 -64°; C1-C2-C5-C6 126°; N8-C9-O10-C11 85°; C9-O10-C11-O12 4°; O10-C11-C13-C14 -67° | 1.4 |
| 4 | C1-C2-C3-Br4 63°; C1-C2-C5-C6 153°; N8-C9-O10-C11 -100°; C9-O10-C11-O12 -5°; O10-C11-C13-C14 -67° | 1.4 |
| 5 | C1-C2-C3-Br4 -64°; C1-C2-C5-C6 -59°; N8-C9-O10-C11 108°; C9-O10-C11-O12 2°; O10-C11-C13-C14 -66° | 1.8 |